Geometry (computed, isolated molecules, Å, at the energy minimum)

**C=CC(=O)CC(F)F, C5H6F2O**

Rotational constants (GHz): 3.813, 1.160, 1.007

14
C5H6F2O
C 2.037 -0.993 -0.666
C -0.203 0.078 -0.848
H 2.941 -1.363 -1.128
H -2.499 0.723 0.476
C 1.070 -0.434 -1.397
O -1.053 0.525 -1.592
H 0.437 0.312 1.209
C -0.443 0.000 0.647
F -1.900 0.596 2.374
H -0.656 -1.036 0.913
H 1.160 -0.336 -2.471
F -1.246 2.169 1.005
C -1.602 0.861 1.072
H 1.956 -1.102 0.406

**O=C(OCF)OCCl, C3H4ClFO3**

Rotational constants (GHz): 5.662, 0.722, 0.712

12
C3H4ClFO3
Cl -1.445 0.634 -2.807
H -1.757 -1.577 -2.098
O -0.219 0.223 1.302
C -1.012 -0.821 -1.892
H -0.015 -1.114 -2.195
F 1.656 -0.300 2.435
H 0.444 1.215 2.899
C 0.868 0.732 2.026
O -1.069 -0.582 -0.506
C 0.035 -0.022 0.007
O 1.049 0.215 -0.579
H 1.465 1.396 1.408

**Nc1ccc([C@H]2C=CC3=CC=C[C@@H]32)cc1, C14H13N**

Rotational constants (GHz): 1.669, 0.321, 0.295

28
C14H13N
C 2.693 -1.097 0.714
H 4.435 -0.852 -2.084
C -1.533 -0.507 0.542
C -2.872 -0.421 0.191
H -5.025 1.675 -1.083
H 4.836 -1.444 0.512
H -2.801 2.547 -1.431
C -3.348 0.680 -0.524
C -2.450 1.687 -0.875
C 3.877 -1.213 0.074
N -4.684 0.740 -0.933
H 1.305 1.354 0.409
H -1.186 -1.368 1.100
C 3.664 -0.835 -1.328
C -1.111 1.591 -0.517
H 1.937 -0.176 -2.469
C 2.179 -0.888 2.056
C 2.380 -0.457 -1.526
H -0.430 2.385 -0.796
C 1.106 -0.077 1.979
H -5.315 0.217 -0.349
C 0.828 0.380 0.555
H 2.616 -1.268 2.967
H -3.557 -1.212 0.469
H 0.518 0.270 2.818
H 0.940 -1.526 -0.412
C -0.627 0.496 0.195
C 1.624 -0.682 -0.255

**CC(=O)Oc1cncc(C=O)c1, C8H7NO3**

Rotational constants (GHz): 1.924, 0.546, 0.453

19
C8H7NO3
H -0.647 -1.701 -0.684
C 0.940 -1.827 -2.898
H -2.930 -0.054 2.637
H -1.585 0.346 3.693
C -1.367 1.009 1.681
H 1.335 1.721 0.980
N 2.090 1.057 -0.819
H 1.686 -1.677 -3.697
O -0.589 -0.080 1.386
H 2.669 0.221 -2.611
C 1.005 -0.857 -1.786
C 0.237 0.010 0.278
O -1.357 2.018 1.039
C 1.965 0.147 -1.791
O 0.137 -2.729 -2.956
C 1.234 0.983 0.196
H -2.725 1.625 3.186
C -2.208 0.721 2.885
C 0.110 -0.930 -0.718